Computed isomers (gas phase, 298.15 K, machine-learned potential, ±1 kJ/mol):

C9H10O3S:

isomer,ΔH relative to the lowest isomer listed (kJ/mol)
O=C(O)C[C@H](O)/C=C/c1cccs1,0.0
O=C(O)C[C@H](O)/C=C\c1cccs1,11.6

C14H21BrN4O:

isomer,ΔH relative to the lowest isomer listed (kJ/mol)
Cc1nnnc2c1C[C@H](Br)N[C@H]2[C@H](O)C1CCCCC1,0.0
Cc1nnnc2c1C[C@H](Br)N[C@H]2[C@@H](O)C1CCCCC1,4.5
Cc1nnnc2c1C[C@H](Br)N[C@@H]2[C@H](O)C1CCCCC1,10.1
Cc1nnnc2c1C[C@H](Br)N[C@@H]2[C@@H](O)C1CCCCC1,17.9

C10H12N2O:

isomer,ΔH relative to the lowest isomer listed (kJ/mol)
C=C/C(Cc1ccc(N)cc1)=N/O,0.0
C=C/C(Cc1ccc(N)cc1)=N\O,2.7

C13H21FN4O5S:

isomer,ΔH relative to the lowest isomer listed (kJ/mol)
O=S(=O)(N[C@H]1[C@H]([C@@H](O)c2cn[nH]c2O)NC[C@@H]1F)C1CCOCC1,0.0
O=S(=O)(N[C@H]1[C@H]([C@H](O)c2cn[nH]c2O)NC[C@H]1F)C1CCOCC1,5.2
O=S(=O)(N[C@H]1[C@H]([C@H](O)c2cn[nH]c2O)NC[C@@H]1F)C1CCOCC1,9.3
O=S(=O)(N[C@H]1[C@H]([C@@H](O)c2cn[nH]c2O)NC[C@H]1F)C1CCOCC1,21.7

C6H10FNO:

isomer,ΔH relative to the lowest isomer listed (kJ/mol)
C=CC/N=C(\CF)OC,0.0
C=CC/N=C(/CF)OC,11.5

C13H16O3:

isomer,ΔH relative to the lowest isomer listed (kJ/mol)
COC[C@H]1COC(=O)[C@@H]1c1ccc(C)cc1,0.0
COC[C@H]1COC(=O)[C@H]1c1ccc(C)cc1,4.5